Reaction enthalpies from bond strengths, computed (gas phase, 298.15 K, bond dissociation enthalpies in kcal/mol, ±0.6 kcal/mol)

C=CCCC(=O)Br + CCl → C + C=CCC(Cl)C(=O)Br; broken H-C in C=CCCC(=O)Br 93.3, C-Cl in CCl 83.6; formed H-C in C 104.7, C-Cl in C=CCC(Cl)C(=O)Br 73.6; ΔH 176.9 - 178.3 = -1.4 kcal/mol

O=C(NC(O)O)c1ccccc1 + Br → OC(O)Br + NC(=O)c1ccccc1; broken C-N in O=C(NC(O)O)c1ccccc1 100.1, Br-H in Br 87.2; formed C-Br in OC(O)Br 70.5, N-H in NC(=O)c1ccccc1 110.4; ΔH 187.3 - 180.9 = 6.4 kcal/mol

CCC(Cl)c1ccc(C)cc1 + ClCl → Cl + Cc1ccc(C(Cl)C(C)Cl)cc1; broken H-C in CCC(Cl)c1ccc(C)cc1 97.9, Cl-Cl in ClCl 57.8; formed H-Cl in Cl 103.0, C-Cl in Cc1ccc(C(Cl)C(C)Cl)cc1 82.4; ΔH 155.7 - 185.4 = -29.7 kcal/mol